A distorted molecule, calculated positions (Å) and forces (eV/Å, ±0.009). Atoms in the order of the SMILES, hydrogens last

CC(=O)CCSSCc1ccc(C)cc1

Energy above the relaxed shape: 0.616 eV

31
positions, forces
C -1.900 -0.994 2.160 -0.164 1.832 -0.312
C -0.465 -1.375 2.381 -4.096 -4.443 -0.931
O 0.393 -0.626 2.538 4.198 3.812 0.811
C -0.239 -2.900 2.464 -0.678 0.060 0.815
C 1.175 -3.287 2.114 -0.145 -1.856 1.014
S 1.398 -3.585 0.377 0.105 0.088 -1.115
S 0.431 -2.031 -0.571 -0.203 -0.777 0.337
C 1.600 -0.687 -0.444 0.697 0.841 0.820
C 0.945 0.530 -1.030 0.699 -1.034 -0.699
C 0.993 0.755 -2.393 0.054 0.007 -0.687
C 0.333 1.856 -2.930 1.067 -1.194 -1.270
C -0.359 2.722 -2.167 -1.942 2.909 1.738
C -1.090 3.969 -2.755 1.719 -1.246 -0.205
C -0.432 2.528 -0.777 1.805 -2.201 -1.265
C 0.257 1.402 -0.248 -1.639 2.128 1.081
H -2.236 -1.312 1.166 0.130 -0.002 0.281
H -2.527 -1.449 2.911 -0.230 -0.223 0.190
H -1.990 0.130 2.237 0.011 -1.228 -0.117
H -0.980 -3.452 1.841 0.487 0.403 0.467
H -0.455 -3.134 3.548 0.181 0.075 -0.958
H 1.896 -2.586 2.490 0.222 0.427 0.172
H 1.420 -4.309 2.570 -0.245 1.319 -0.577
H 1.843 -0.481 0.626 -0.152 -0.364 -0.761
H 2.503 -0.952 -0.992 -0.014 0.008 0.092
H 1.557 0.089 -3.053 -0.218 0.176 0.269
H 0.394 2.044 -3.985 0.063 -0.036 -0.379
H -1.213 4.758 -2.034 0.132 0.217 0.347
H -0.531 4.344 -3.627 -0.276 -0.041 0.326
H -2.053 3.661 -3.073 -1.007 -0.188 -0.441
H -0.919 3.216 -0.156 -0.640 0.759 0.803
H 0.225 1.273 0.823 0.077 -0.228 0.153